Calculated reaction energies (gas phase, 298.15 K, ±2 kJ/mol):

| reaction | type | heat of reaction (kJ/mol) | ΔG (kJ/mol) |
| --- | --- | --- | --- |
| C=CCCCC(N)=O + O -> C=CCCCC(=O)O + N | hydrolysis of the C(=O)-N bond | 3 | 4 |
| C=CCCCC(N)=O + ClCl -> C=CC(Cl)CCC(N)=O + Cl | chlorination of a saturated carbon | -131 | -130 |